Bond dissociation enthalpy by substituent (computed, gas phase, 298.15 K, from a machine-learned potential, ±2 kJ/mol)

substituent: molecule | product | bond dissociation enthalpy (kJ/mol)
chloro: NC(Cl)CC(F)F | N[C](Cl)CC(F)F + [H] | 396.5
H: NCCC(F)F | N[CH]CC(F)F + [H] | 386.1
hydroxy: NC(O)CC(F)F | N[C](O)CC(F)F + [H] | 392.4
carboxy: NC(CC(F)F)C(=O)O | N[C](CC(F)F)C(=O)O + [H] | 329.1
carboxymethyl: NC(CC(=O)O)CC(F)F | N[C](CC(=O)O)CC(F)F + [H] | 382.4
methoxycarbonyl: COC(=O)C(N)CC(F)F | COC(=O)[C](N)CC(F)F + [H] | 331.1

hydroxy: Oc1ccc(C(F)(F)F)o1 | Oc1[c]cc(C(F)(F)F)o1 + [H] | 511.8
fluoro: Fc1ccc(C(F)(F)F)o1 | Fc1[c]cc(C(F)(F)F)o1 + [H] | 513.0
H: FC(F)(F)c1ccco1 (2-trifluoromethylfuran) | FC(F)(F)c1c[c]co1 + [H] | 504.7
amino: Nc1ccc(C(F)(F)F)o1 | Nc1[c]cc(C(F)(F)F)o1 + [H] | 507.4
mercapto: FC(F)(F)c1ccc(S)o1 | FC(F)(F)c1c[c]c(S)o1 + [H] | 506.2
methoxycarbonyl: COC(=O)c1ccc(C(F)(F)F)o1 | COC(=O)c1[c]cc(C(F)(F)F)o1 + [H] | 509.0
cyano: N#Cc1ccc(C(F)(F)F)o1 | N#Cc1[c]cc(C(F)(F)F)o1 + [H] | 509.3
bromo: FC(F)(F)c1ccc(Br)o1 | FC(F)(F)c1c[c]c(Br)o1 + [H] | 509.4

tert-butyl: CC(C)(C)COCC1CC1 | CC(C)(C)CO[CH]C1CC1 + [H] | 390.4
chloro: ClCOCC1CC1 | ClCO[CH]C1CC1 + [H] | 401.2
nitro: O=[N+]([O-])COCC1CC1 | O=[N+]([O-])CO[CH]C1CC1 + [H] | 399.7
phenyl: c1ccc(COCC2CC2)cc1 | [CH](OCc1ccccc1)C1CC1 + [H] | 394.3
isopropyl: CC(C)COCC1CC1 | CC(C)CO[CH]C1CC1 + [H] | 390.5
formyl: O=CCOCC1CC1 | O=CCO[CH]C1CC1 + [H] | 396.7
bromo: BrCOCC1CC1 | BrCO[CH]C1CC1 + [H] | 400.0
ethyl: CCCOCC1CC1 | CCCO[CH]C1CC1 + [H] | 390.5
H: COCC1CC1 (methoxymethylcyclopropane) | CO[CH]C1CC1 + [H] | 390.9
amino: NCOCC1CC1 | NCO[CH]C1CC1 + [H] | 390.2
carbamoyl: NC(=O)COCC1CC1 | NC(=O)CO[CH]C1CC1 + [H] | 395.7
dimethylamino: CN(C)COCC1CC1 | CN(C)CO[CH]C1CC1 + [H] | 388.8
hydroxy: OCOCC1CC1 | OCO[CH]C1CC1 + [H] | 399.5
benzyl: c1ccc(CCOCC2CC2)cc1 | [CH](OCCc1ccccc1)C1CC1 + [H] | 390.0
acetoxy: CC(=O)OCOCC1CC1 | CC(=O)OCO[CH]C1CC1 + [H] | 398.5
vinyl: C=CCOCC1CC1 | C=CCO[CH]C1CC1 + [H] | 391.4
ethynyl: C#CCOCC1CC1 | C#CCO[CH]C1CC1 + [H] | 397.1
4-methylphenyl: Cc1ccc(COCC2CC2)cc1 | Cc1ccc(CO[CH]C2CC2)cc1 + [H] | 392.9
mercapto: SCOCC1CC1 | SCO[CH]C1CC1 + [H] | 397.9
hydroxymethyl: OCCOCC1CC1 | OCCO[CH]C1CC1 + [H] | 394.0